Computed geometry and vibrations (isolated molecules, Å, at the energy minimum)

c1nc2c([nH]1)CCC[C@H]1NCC[C@H]1C2, C11H17N3

31
C11H17N3
C -3.7517 -0.8603 0.0960
N -3.0875 -0.1522 -0.7816
C -1.8237 0.0170 -0.2453
C -1.7408 -0.5999 0.9782
N -2.9860 -1.1622 1.1754
C -0.6237 -0.8016 1.9470
C 0.4496 -1.7626 1.4260
C 0.9876 -1.3996 0.0455
C 1.5059 0.0260 -0.0762
N 2.4371 0.1333 -1.2042
C 2.6303 1.5737 -1.3626
C 1.2693 2.2305 -1.0796
C 0.4726 1.1804 -0.2651
C -0.8000 0.7882 -1.0155
H -4.7773 -1.1742 0.0079
H -3.2734 -1.6780 1.9866
H -1.0286 -1.1843 2.8864
H -0.1645 0.1570 2.1866
H 1.2746 -1.7822 2.1420
H 0.0380 -2.7733 1.3875
H 1.8211 -2.0650 -0.1846
H 0.2204 -1.5813 -0.7100
H 2.0945 0.2570 0.8203
H 1.9726 -0.2285 -2.0325
H 3.3702 1.8927 -0.6265
H 3.0239 1.8032 -2.3504
H 0.7498 2.4434 -2.0148
H 1.3710 3.1737 -0.5441
H 0.1877 1.5985 0.7010
H -1.2872 1.6982 -1.3713
H -0.5318 0.2324 -1.9223

Harmonic vibrations (cm^-1): 36, 89, 132, 183, 209, 250, 274, 285, 309, 343, 397, 416, 480, 505, 524, 634, 650, 666, 681, 715, 745, 779, 800, 820, 854, 872, 901, 923, 953, 956, 978, 991, 1016, 1022, 1059, 1101, 1108, 1112, 1128, 1137, 1157, 1194, 1200, 1208, 1233, 1254, 1262, 1270, 1302, 1306, 1319, 1339, 1341, 1355, 1365, 1371, 1382, 1395, 1410, 1418, 1466, 1485, 1486, 1491, 1498, 1500, 1504, 1514, 1526, 1638, 2989, 2998, 3028, 3042, 3044, 3046, 3048, 3056, 3066, 3070, 3088, 3096, 3099, 3116, 3258, 3469, 3670
Zero-point energy: 173.6 kcal/mol
Entropy at 298.15 K (vibrations below 60 cm^-1 counted as 60): 437.3 J/(mol K)
Rotational constants (GHz): 1.366, 0.509, 0.415

c1nc2c([nH]1)CCCCCC2, C9H14N2

25
C9H14N2
C 2.4722 1.8312 0.0378
N 1.9133 1.4420 1.1583
C 1.1866 0.3158 0.8291
C 1.3086 0.0351 -0.5051
N 2.1353 1.0203 -1.0012
C 0.6743 -1.0218 -1.3430
C -0.8007 -0.7751 -1.6826
C -1.7668 -0.7960 -0.4942
C -1.7203 0.4407 0.4247
C -1.1167 0.2096 1.8097
C 0.2955 -0.3897 1.7882
H 3.1297 2.6752 -0.0795
H 2.4569 1.1024 -1.9480
H 1.2397 -1.1302 -2.2716
H 0.7572 -1.9791 -0.8224
H -1.1070 -1.5473 -2.3923
H -0.8971 0.1826 -2.2014
H -2.7737 -0.8911 -0.9026
H -1.5973 -1.7055 0.0899
H -1.1666 1.2382 -0.0750
H -2.7335 0.8202 0.5654
H -1.7693 -0.4505 2.3867
H -1.0854 1.1652 2.3362
H 0.7271 -0.3488 2.7878
H 0.2379 -1.4434 1.5050

Harmonic vibrations (cm^-1): 88, 138, 175, 212, 241, 324, 336, 373, 403, 456, 503, 520, 615, 674, 700, 732, 765, 797, 814, 850, 882, 901, 956, 974, 1003, 1016, 1063, 1081, 1113, 1114, 1147, 1163, 1198, 1241, 1247, 1272, 1282, 1308, 1328, 1359, 1364, 1375, 1381, 1395, 1399, 1407, 1479, 1484, 1486, 1488, 1493, 1500, 1505, 1526, 1644, 3019, 3021, 3026, 3027, 3035, 3039, 3063, 3065, 3074, 3077, 3082, 3099, 3259, 3670
Zero-point energy: 139.9 kcal/mol
Entropy at 298.15 K (vibrations below 60 cm^-1 counted as 60): 392.2 J/(mol K)
Rotational constants (GHz): 1.686, 1.076, 0.775

c1nc2c([nH]1)NCOCC2, C6H9N3O

19
C6H9N3O
C 0.1428 2.0749 -1.8562
N 0.1434 2.2715 -0.5655
C 0.2538 1.0168 0.0099
C 0.3075 0.0648 -0.9724
N 0.2336 0.7439 -2.1644
N 0.4487 -1.3143 -0.8583
C -0.3590 -1.9365 0.1736
O 0.0952 -1.6389 1.4619
C -0.3840 -0.4068 1.9917
C 0.3707 0.8089 1.4817
H 0.0790 2.8347 -2.6151
H 0.2269 0.3431 -3.0837
H 0.4316 -1.8172 -1.7301
H -0.2712 -3.0133 0.0469
H -1.4116 -1.6319 0.0913
H -1.4518 -0.3084 1.7685
H -0.2608 -0.4932 3.0693
H 1.4208 0.7054 1.7671
H -0.0155 1.6967 1.9838

Harmonic vibrations (cm^-1): 80, 166, 230, 289, 351, 353, 400, 436, 443, 506, 608, 663, 686, 709, 752, 790, 854, 943, 952, 994, 1063, 1079, 1105, 1130, 1142, 1195, 1224, 1271, 1278, 1311, 1351, 1354, 1394, 1407, 1426, 1468, 1474, 1495, 1509, 1521, 1560, 1670, 2962, 3009, 3033, 3094, 3107, 3111, 3264, 3609, 3675
Zero-point energy: 99.4 kcal/mol
Entropy at 298.15 K (vibrations below 60 cm^-1 counted as 60): 368.8 J/(mol K)
Rotational constants (GHz): 2.687, 1.227, 0.882

c1nc2c([nH]1)OCC2, C5H6N2O

14
C5H6N2O
C -0.8421 -0.7150 -2.0570
N 0.4126 -0.3803 -1.8620
C 0.4642 -0.0296 -0.5309
C -0.7457 -0.1718 0.0399
N -1.6117 -0.6135 -0.9081
O -0.8685 0.0570 1.3620
C 0.4403 0.6496 1.6889
C 1.4440 0.3357 0.5396
H -1.2725 -1.0265 -2.9919
H -2.5942 -0.7917 -0.8209
H 0.7318 0.2439 2.6515
H 0.2791 1.7227 1.7714
H 2.0540 1.2107 0.3235
H 2.1088 -0.4912 0.7940

Harmonic vibrations (cm^-1): 131, 186, 297, 444, 447, 611, 653, 681, 727, 764, 774, 843, 941, 958, 971, 1063, 1078, 1137, 1202, 1243, 1255, 1290, 1365, 1372, 1392, 1481, 1503, 1521, 1562, 1680, 3047, 3077, 3103, 3155, 3269, 3688
Zero-point energy: 69.9 kcal/mol
Entropy at 298.15 K (vibrations below 60 cm^-1 counted as 60): 328.4 J/(mol K)
Rotational constants (GHz): 4.879, 2.153, 1.527

c1nc2c([nH]1)OCNC2, C5H7N3O

16
C5H7N3O
C -2.2672 0.9203 -0.7186
N -1.1233 1.4050 -1.1303
C -0.1591 0.6223 -0.5257
C -0.7549 -0.3224 0.2510
N -2.1038 -0.1427 0.1351
O -0.1879 -1.2720 1.0177
C 1.2291 -0.9357 1.1614
N 1.8819 -0.5510 -0.0429
C 1.3261 0.6722 -0.6479
H -3.2416 1.2809 -0.9961
H -2.8186 -0.6797 0.5893
H 1.6772 -1.8331 1.5725
H 1.2848 -0.1105 1.8724
H 1.8614 -1.3116 -0.7081
H 1.7502 1.5415 -0.1420
H 1.6454 0.7165 -1.6877

Harmonic vibrations (cm^-1): 116, 227, 308, 368, 402, 463, 475, 570, 664, 682, 709, 736, 790, 805, 919, 950, 970, 987, 1085, 1121, 1161, 1196, 1251, 1272, 1292, 1343, 1369, 1396, 1407, 1494, 1501, 1505, 1512, 1544, 1677, 3043, 3064, 3102, 3164, 3267, 3549, 3682
Zero-point energy: 81.7 kcal/mol
Entropy at 298.15 K (vibrations below 60 cm^-1 counted as 60): 341.7 J/(mol K)
Rotational constants (GHz): 3.578, 1.640, 1.166

c1nc2c([nH]1)S[C@H](NC[C@]13NCNC[C@H]1CSS3)C2, C11H17N5S3

36
C11H17N5S3
C -1.4999 -4.2372 4.4709
N -0.3247 -3.6525 4.4145
C -0.4064 -2.8254 3.3222
C -1.6259 -2.9224 2.7275
N -2.3379 -3.8291 3.4629
S -1.8994 -1.9848 1.2911
C -0.3023 -1.0160 1.7458
N 0.3959 -0.5209 0.6136
C -0.3955 0.3459 -0.2445
C 0.4979 1.0573 -1.2506
N 1.4621 1.8337 -0.5394
C 2.3273 2.6697 -1.3461
N 1.4847 3.5904 -2.0894
C 0.6183 2.8601 -3.0049
C -0.3094 1.9484 -2.2075
C -1.1800 1.1111 -3.1415
S -0.4427 -0.5478 -3.4385
S 1.2977 -0.2202 -2.3743
C 0.5605 -1.9341 2.6248
H -1.8116 -4.9522 5.2118
H -3.2822 -4.1302 3.3105
H -0.6801 -0.1786 2.3311
H 0.7671 -1.2873 0.0616
H -0.8603 1.1128 0.3786
H -1.1835 -0.2057 -0.7712
H 1.9534 1.2663 0.1372
H 2.9608 2.0693 -2.0196
H 2.9678 3.2375 -0.6744
H 2.0677 4.2339 -2.6074
H 1.1776 2.2490 -3.7269
H 0.0128 3.5742 -3.5632
H -0.9466 2.5787 -1.5820
H -1.3053 1.6147 -4.0985
H -2.1627 0.9270 -2.7130
H 1.2422 -2.5101 1.9909
H 1.1626 -1.3257 3.2976

Harmonic vibrations (cm^-1): 22, 34, 42, 60, 79, 123, 155, 170, 190, 201, 214, 255, 275, 309, 327, 353, 378, 385, 413, 466, 476, 484, 493, 520, 530, 539, 575, 583, 639, 651, 654, 682, 698, 713, 762, 794, 811, 844, 864, 891, 941, 953, 959, 984, 1026, 1031, 1055, 1062, 1066, 1084, 1101, 1116, 1142, 1169, 1178, 1187, 1198, 1213, 1227, 1228, 1238, 1256, 1258, 1264, 1294, 1319, 1320, 1346, 1348, 1359, 1374, 1388, 1415, 1440, 1456, 1478, 1487, 1489, 1490, 1499, 1503, 1505, 1515, 1525, 1589, 2919, 2972, 2998, 3017, 3047, 3066, 3074, 3080, 3081, 3100, 3106, 3119, 3266, 3496, 3539, 3558, 3680
Zero-point energy: 184.2 kcal/mol
Entropy at 298.15 K (vibrations below 60 cm^-1 counted as 60): 562.8 J/(mol K)
Rotational constants (GHz): 0.709, 0.137, 0.126